Bond strengths (calculated, gas phase, 298.15 K, machine-learned potential, ±2 kJ/mol):

COCC=CCB(O)O

bond: radicals formed; bond dissociation enthalpy (kJ/mol)
- B-O: COCC=CC[B]O + [OH]; 641
- O-H: COCC=CCB([O])O + [H]; 479
- C-H: COC[C]=CCB(O)O + [H]; 460
- C-H: COCC=[C]CB(O)O + [H]; 450
- C-C: [CH]=CCOC + [CH2]B(O)O; 422
- C-C: [CH2]OC + [CH]=CCB(O)O; 418
- C-H: [CH2]OCC=CCB(O)O + [H]; 409
- C-B: [CH2]C=CCOC + O[B]O; 389
- C-H: COCC=C[CH]B(O)O + [H]; 361
- C-O: [CH3] + [O]CC=CCB(O)O; 358
- C-H: CO[CH]C=CCB(O)O + [H]; 349
- C-O: C[O] + [CH2]C=CCB(O)O; 306

COCC=CCBr

- C-H: COC[C]=CCBr + [H]; 459
- C-H: COCC=[C]CBr + [H]; 453
- C-C: [CH]=CCOC + [CH2]Br; 424
- C-C: [CH2]OC + [CH]=CCBr; 410
- C-H: [CH2]OCC=CCBr + [H]; 404
- C-H: COCC=C[CH]Br + [H]; 357
- C-O: [CH3] + [O]CC=CCBr; 352
- C-H: CO[CH]C=CCBr + [H]; 331
- C-O: C[O] + [CH2]C=CCBr; 291
- C-Br: [CH2]C=CCOC + [Br]; 236

COCC=CCC=O

- C-H: COCC=[C]CC=O + [H]; 459
- C-H: COC[C]=CCC=O + [H]; 459
- C-C: [CH2]OC + [CH]=CCC=O; 408
- C-H: [CH2]OCC=CCC=O + [H]; 403
- C-C: [CH]=CCOC + [CH2]C=O; 393
- C-H: COCC=CC[C]=O + [H]; 373
- C-O: [CH3] + [O]CC=CCC=O; 352
- C-H: CO[CH]C=CCC=O + [H]; 337
- C-H: COCC=C[CH]C=O + [H]; 333
- C-O: C[O] + [CH2]C=CCC=O; 296
- C-C: [CH2]C=CCOC + [CH]=O; 288

COCC=CC[N+](=O)[O-]

- C-H: COCC=[C]C[N+](=O)[O-] + [H]; 466
- C-H: COC[C]=CC[N+](=O)[O-] + [H]; 459
- C-C: [CH]=CCOC + [CH2][N+](=O)[O-]; 424
- C-C: [CH2]OC + [CH]=CC[N+](=O)[O-]; 412
- C-H: [CH2]OCC=CC[N+](=O)[O-] + [H]; 405
- C-O: [CH3] + [O]CC=CC[N+](=O)[O-]; 353
- C-H: COCC=C[CH][N+](=O)[O-] + [H]; 349
- C-H: CO[CH]C=CC[N+](=O)[O-] + [H]; 335
- C-O: C[O] + [CH2]C=CC[N+](=O)[O-]; 296
- C-N: [CH2]C=CCOC + O=[N+][O-]; 195

COCC=COC(C)=O

- C-H: COCC=[C]OC(C)=O + [H]; 471
- C-H: COC[C]=COC(C)=O + [H]; 469
- C-O: [CH]=CCOC + CC([O])=O; 420
- C-C: [CH2]OC + [CH]=COC(C)=O; 417
- C-H: [CH2]C(=O)OC=CCOC + [H]; 411
- C-H: [CH2]OCC=COC(C)=O + [H]; 404
- C-C: COCC=CO[C]=O + [CH3]; 395
- C-O: [CH3] + CC(=O)OC=CC[O]; 352
- C-H: CO[CH]C=COC(C)=O + [H]; 338
- C-O: COCC=C[O] + C[C]=O; 313
- C-O: C[O] + [CH2]C=COC(C)=O; 290

COCC=CP(=O)(O)O

- O-P: COCC=C[P](=O)O + [OH]; 504
- O-H: COCC=CP([O])(=O)O + [H]; 480
- C-H: COC[C]=CP(=O)(O)O + [H]; 452
- C-H: COCC=[C]P(=O)(O)O + [H]; 450
- C-P: [CH]=CCOC + O=[P](O)O; 433
- C-C: [CH2]OC + [CH]=CP(=O)(O)O; 412
- C-H: [CH2]OCC=CP(=O)(O)O + [H]; 406
- C-O: [CH3] + [O]CC=CP(=O)(O)O; 353
- C-H: CO[CH]C=CP(=O)(O)O + [H]; 332
- C-O: C[O] + [CH2]C=CP(=O)(O)O; 297

COCC=CS

- C-H: COC[C]=CS + [H]; 452
- C-H: COCC=[C]S + [H]; 438
- C-C: [CH2]OC + [CH]=CS; 407
- C-H: [CH2]OCC=CS + [H]; 404
- C-S: [CH]=CCOC + [SH]; 364
- C-O: [CH3] + [O]CC=CS; 353
- S-H: COCC=C[S] + [H]; 335
- C-H: CO[CH]C=CS + [H]; 331
- C-O: C[O] + [CH2]C=CS; 284

COCC=CS(C)(=O)=O

- C-H: COCC=[C]S(C)(=O)=O + [H]; 474
- C-H: COC[C]=CS(C)(=O)=O + [H]; 462
- C-H: [CH2]S(=O)(=O)C=CCOC + [H]; 436
- C-C: [CH2]OC + [CH]=CS(C)(=O)=O; 414
- C-H: [CH2]OCC=CS(C)(=O)=O + [H]; 406
- C-O: [CH3] + CS(=O)(=O)C=CC[O]; 355
- C-S: [CH]=CCOC + C[S](=O)=O; 345
- C-H: CO[CH]C=CS(C)(=O)=O + [H]; 332
- C-S: COCC=C[S](=O)=O + [CH3]; 301
- C-O: C[O] + [CH2]C=CS(C)(=O)=O; 299